# Electron affinities of radicals, computed (isolated molecules, 298.15 K, ±3 kJ/mol)

| radical | anion | electron affinity (kJ/mol) |
| --- | --- | --- |
| COc1cccc(C(=O)O[CH]C=O)c1 | COc1cccc(C(=O)O[CH-]C=O)c1 | 211 |
| COc1cccc(C(=O)OCC[NH])c1 | COc1cccc(C(=O)OCC[NH-])c1 | 124 |
| COc1cccc(C(=O)OC[N]C(C)=O)c1 | COc1cccc(C(=O)OC[N-]C(C)=O)c1 | 312 |
| [CH2]C(=O)NCOC(=O)c1cccc(OC)c1 | [CH2-]C(=O)NCOC(=O)c1cccc(OC)c1 | 183 |
| [CH2]C(=O)OCOC(=O)c1cccc(OC)c1 | [CH2-]C(=O)OCOC(=O)c1cccc(OC)c1 | 224 |
| COc1cccc(C(=O)O[CH]S(C)(=O)=O)c1 | COc1cccc(C(=O)O[CH-]S(C)(=O)=O)c1 | 226 |
| [CH2]S(=O)(=O)COC(=O)c1cccc(OC)c1 | [CH2-]S(=O)(=O)COC(=O)c1cccc(OC)c1 | 256 |
| [CH2]S(=O)(=O)COC(=O)c1cccc(Br)c1 | [CH2-]S(=O)(=O)COC(=O)c1cccc(Br)c1 | 256 |
| CS(=O)(=O)[CH]OC(=O)c1cccc(Br)c1 | CS(=O)(=O)[CH-]OC(=O)c1cccc(Br)c1 | 235 |
| [CH2]S(=O)(=O)COC(=O)c1cccc(C#N)c1 | [CH2-]S(=O)(=O)COC(=O)c1cccc(C#N)c1 | 273 |
| CS(=O)(=O)[CH]OC(=O)c1cccc(C#N)c1 | CS(=O)(=O)[CH-]OC(=O)c1cccc(C#N)c1 | 255 |
| [CH2]S(=O)(=O)COC(=O)c1cccc(C(=O)O)c1 | [CH2-]S(=O)(=O)COC(=O)c1cccc(C(=O)O)c1 | 254 |
| CS(=O)(=O)[CH]OC(=O)c1cccc(C(=O)O)c1 | CS(=O)(=O)[CH-]OC(=O)c1cccc(C(=O)O)c1 | 233 |
| CS(=O)(=O)COC(=O)c1cccc(C([O])=O)c1 | CS(=O)(=O)COC(=O)c1cccc(C(=O)[O-])c1 | 392 |
| [CH2]S(=O)(=O)COC(=O)c1cccc(C(F)(F)F)c1 | [CH2-]S(=O)(=O)COC(=O)c1cccc(C(F)(F)F)c1 | 264 |
| CS(=O)(=O)[CH]OC(=O)c1cccc(C(F)(F)F)c1 | CS(=O)(=O)[CH-]OC(=O)c1cccc(C(F)(F)F)c1 | 241 |
| [CH2]S(=O)(=O)COC(=O)c1cccc(C(N)=O)c1 | [CH2-]S(=O)(=O)COC(=O)c1cccc(C(N)=O)c1 | 285 |
| CS(=O)(=O)[CH]OC(=O)c1cccc(C(N)=O)c1 | CS(=O)(=O)[CH-]OC(=O)c1cccc(C(N)=O)c1 | 243 |
| CS(=O)(=O)COC(=O)c1cccc(C([NH])=O)c1 | CS(=O)(=O)COC(=O)c1cccc(C([NH-])=O)c1 | 335 |